# Electron affinities of radicals, calculated (isolated molecules, 298.15 K, ±2 kJ/mol)

radical	anion	electron affinity (kJ/mol)
COc1cnc(C[NH])nc1	COc1cnc(C[NH-])nc1	87.1
[N-]=[N+]=NCCC[NH]	[N-]=[N+]=NCCC[NH-]	100.2
CN(C)C(=O)C1(Oc2c[nH]nc2N[O])CN1	CN(C)C(=O)C1(Oc2c[nH]nc2N[O-])CN1	105.9
[NH]CC1CCN(Br)C1	[NH-]CC1CCN(Br)C1	117.0
CN(C)C(=O)C1(Oc2c[nH]nc2[N]O)CN1	CN(C)C(=O)C1(Oc2c[nH]nc2[N-]O)CN1	128.3
NC(=O)[CH]CCCCBr	NC(=O)[CH-]CCCCBr	179.1
[NH]c1ccc(CC(=O)Cc2ccc(F)cc2)cc1	[NH-]c1ccc(CC(=O)Cc2ccc(F)cc2)cc1	197.4
Nc1ccc([CH]C(=O)Cc2ccc(F)cc2)cc1	Nc1ccc([CH-]C(=O)Cc2ccc(F)cc2)cc1	199.9
CC(C)(C)[CH]C(=O)c1cccc(C(C)(C)C)c1	CC(C)(C)[CH-]C(=O)c1cccc(C(C)(C)C)c1	204.9
Nc1ccc(CC(=O)[CH]c2ccc(F)cc2)cc1	Nc1ccc(CC(=O)[CH-]c2ccc(F)cc2)cc1	214.6
[CH2]C(=O)CC(=O)C=C	C=CC(=O)CC([CH2-])=O	216.1
CC[CH]C(=O)N=CCC#N	CC[CH-]C(=O)N=CCC#N	226.0
CN(C)C(=O)C1(OC2=C[N]N=C2NO)CN1	CN(C)C(=O)C1(Oc2c[n-]nc2NO)CN1	243.7
C=CC(=O)[CH]C(C)=O	C=CC(=O)[CH-]C(C)=O	285.8
[NH]C(=O)CCCCCBr	[NH-]C(=O)CCCCCBr	306.2
CCCC(=O)N=C[CH]C#N	CCCC(=O)N=C[CH-]C#N	316.9
O=CC1=Nc2ccc(Cc3ccccc3)cc2[N]1	O=Cc1nc2ccc(Cc3ccccc3)cc2[n-]1	351.2